## Calculated tautomers (isolated molecules, 298.15 K, from a machine-learned potential, ±1.2 kJ/mol)

| tautomer A | tautomer B | ΔH (A to B) (kJ/mol) | ΔG (A to B) (kJ/mol) | B at equilibrium (%) |
| --- | --- | --- | --- | --- |
| NC=CC=CO | N=CCCC=O | -16.8 | -21.9 | >99 |
| NC=CC=CO | N=CCC=CO | 25.6 | 19.9 | <1 |
| NC=CC=CO | NC=CCC=O | -13.7 | -16.2 | >99 |